Acidities of NCC1CC(O)OC1=O (calculated, isolated molecules, 298.15 K, ±0.5 kcal/mol):

{"ion_formed": "NC[C-]1CC(O)OC1=O", "atom": "C", "deprotonation_enthalpy_kcal_per_mol": 363.7}
{"ion_formed": "[NH-]CC1CC(O)OC1=O", "atom": "N", "deprotonation_enthalpy_kcal_per_mol": 386.9}